**Calculated bond strengths of CSc1cccc2cc(C#N)[nH]c12 (isolated molecules, 298.15 K, machine-learned potential, ±2 kJ/mol)**

bond,radicals formed,bond dissociation enthalpy (kJ/mol)
C-S,[CH3] (methyl radical) + N#Cc1cc2cccc([S])c2[nH]1,268
C-S,C[S] + N#Cc1cc2ccc[c]c2[nH]1,372
N-H,CSc1cccc2c1[N]C(C#N)=C2 + [H] (hydrogen atom),383
C-H,[CH2]Sc1cccc2cc(C#N)[nH]c12 + [H] (hydrogen atom),394
C-H,CSc1c[c]cc2cc(C#N)[nH]c12 + [H] (hydrogen atom),474
C-H,CSc1cc[c]c2cc(C#N)[nH]c12 + [H] (hydrogen atom),476
C-H,CSc1[c]ccc2cc(C#N)[nH]c12 + [H] (hydrogen atom),476
C-H,CSc1cccc2[c]c(C#N)[nH]c12 + [H] (hydrogen atom),505
C-C,CSc1cccc2c[c][nH]c12 + [C]#N,583